Reaction enthalpies from bond strengths (calculated, isolated molecules, 298.15 K, bond dissociation enthalpies in kcal/mol, ±0.5 kcal/mol):

C=C(C1CC1)C1CO1 + CCl (chloromethane) → C (methane) + C=C(C1CC1)C1OC1Cl; broken H-C in C=C(C1CC1)C1CO1 104.0, C-Cl in CCl (chloromethane) 83.6; formed H-C in C (methane) 104.7, C-Cl in C=C(C1CC1)C1OC1Cl 89.9; ΔH 187.6 - 194.6 = -7.0 kcal/mol

C=C(C1CC1)P(C)C + Cl (hydrogen chloride) → CP(C)C(=CCl)C1CC1 + [H][H] (hydrogen); broken C-H in C=C(C1CC1)P(C)C 109.0, Cl-H in Cl (hydrogen chloride) 103.0; formed C-Cl in CP(C)C(=CCl)C1CC1 93.7, H-H in [H][H] (hydrogen) 104.1; ΔH 212.0 - 197.8 = 14.2 kcal/mol